A distorted molecule, calculated positions (Å) and forces (eV/Å, ±0.009). Atoms in the order of the SMILES, hydrogens last

CC/C=C/[C@@H]1C[C@@H]1NC(C)=O

Energy above the relaxed shape: 1.304 eV

atom x y z Fx Fy Fz
C1 -3.814 1.496 -1.436 1.251 0.926 -1.052
C2 -2.336 1.079 -1.832 -1.920 -1.148 2.710
C3 -1.903 -0.031 -0.931 -1.191 -1.781 0.834
C4 -0.902 0.039 -0.060 -0.062 -2.991 1.104
C5 -0.480 -1.096 0.919 -5.177 -0.051 -1.911
C6 0.207 -0.715 2.169 -1.352 -2.061 4.134
C7 0.874 -1.458 1.133 4.823 -0.460 -1.242
N8 1.870 -0.703 0.353 -0.220 -0.700 1.194
C9 3.161 -0.470 0.870 -3.594 0.027 -4.532
C10 4.025 0.186 -0.095 0.750 1.977 -0.496
O11 3.470 -0.781 1.941 1.340 -1.198 4.772
H12 -3.832 1.980 -0.452 -0.037 -0.432 -0.161
H13 -4.045 2.294 -2.176 -0.519 -0.602 0.475
H14 -4.519 0.647 -1.497 0.412 0.542 0.016
H15 -1.634 1.858 -1.677 0.415 1.009 -0.409
H16 -2.367 0.678 -2.795 0.169 -0.101 -1.816
H17 -2.573 -0.963 -0.833 1.048 1.354 -0.605
H18 -0.346 0.902 0.043 1.254 1.789 -0.017
H19 -1.241 -1.981 0.964 1.342 1.868 -0.054
H20 0.456 0.278 2.430 0.233 0.853 -0.207
H21 -0.035 -1.378 3.102 0.337 1.528 -1.766
H22 1.183 -2.488 1.368 -0.346 0.465 -0.303
H23 1.689 -0.672 -0.631 0.291 0.152 -0.199
H24 3.632 0.283 -1.095 -0.207 -0.038 -0.161
H25 4.254 1.194 0.287 -0.140 -0.247 -0.189
H26 4.953 -0.313 -0.122 1.102 -0.678 -0.115

Bond to hydrogen, length, relaxed length, force on H away from its neighbour:
C1–H12 1.097 1.090 -0.334
C1–H13 1.113 1.088 -0.640
C1–H14 1.105 1.091 -0.680
C2–H15 1.060 1.091 0.957
C2–H16 1.044 1.093 1.710
C3–H17 1.152 1.088 -1.756
C4–H18 1.032 1.086 2.170
C5–H19 1.168 1.082 -2.292
C6–H20 1.056 1.078 0.806
C6–H21 1.170 1.078 -2.344
C7–H22 1.101 1.082 -0.597
N8–H23 1.001 1.004 0.148
C10–H24 1.079 1.088 0.221
C10–H25 1.102 1.089 -0.321
C10–H26 1.054 1.087 1.294